Proton affinities of CN(C)C1CC(C(F)(F)F)OC1=O (calculated, isolated molecules, 298.15 K, ±0.6 kcal/mol):

{"ion_formed": "C[NH+](C)C1CC(C(F)(F)F)OC1=O", "atom": "N", "proton_affinity_kcal_per_mol": 219.1}
{"ion_formed": "CN(C)C1CC(C(F)(F)F)OC1=[OH+]", "atom": "O", "proton_affinity_kcal_per_mol": 199.6}